Conformers, computed (isolated molecules, atoms numbered as in the SMILES, hydrogens last, ±0.4 kJ/mol)

C=C(C)C1=CCCS1(=O)=O

| conformer | shape | energy above the lowest (kJ/mol) |
| --- | --- | --- |
| 1 | C1-C2-C4-C5 -178° | 0.00 |
| 2 | C1-C2-C4-C5 38° | 6.03 |

CC(=O)NC1=CCCS1(=O)=O

| conformer | shape | energy above the lowest (kJ/mol) |
| --- | --- | --- |
| 1 | C1-C2-N4-C5 -176°; C2-N4-C5-C6 3° | 0.00 |
| 2 | C1-C2-N4-C5 2°; C2-N4-C5-C6 30° | 16.32 |
| 3 | C1-C2-N4-C5 -6°; C2-N4-C5-C6 -148° | 25.84 |
| 4 | C1-C2-N4-C5 -179°; C2-N4-C5-C6 156° | 31.71 |

COC(=O)C1=CCCS1(=O)=O

| conformer | shape | energy above the lowest (kJ/mol) |
| --- | --- | --- |
| 1 | C1-O2-C3-O4 1°; O2-C3-C5-C6 -172° | 0.00 |
| 2 | C1-O2-C3-O4 0°; O2-C3-C5-C6 8° | 6.72 |

COCC1=CCCS1(=O)=O

| conformer | shape | energy above the lowest (kJ/mol) |
| --- | --- | --- |
| 1 | C1-O2-C3-C4 180°; O2-C3-C4-C5 2° | 0.00 |
| 2 | C1-O2-C3-C4 -79°; O2-C3-C4-C5 -19° | 2.08 |
| 3 | C1-O2-C3-C4 81°; O2-C3-C4-C5 15° | 2.92 |

N#CCC1=CCCS1(=O)=O

| conformer | shape | energy above the lowest (kJ/mol) |
| --- | --- | --- |
| 1 | C2-C3-C4-C5 -1° | 0.00 |
| 2 | C2-C3-C4-C5 -99° | 12.89 |

O=S1(=O)CCC=C1B(O)O

| conformer | shape | energy above the lowest (kJ/mol) |
| --- | --- | --- |
| 1 | C6-C7-B8-O9 22°; C7-B8-O9-H16 -177°; C7-B8-O10-H17 2°; hydrogen bond O10-H···O1 2.11 Å | 0.00 |
| 2 | C6-C7-B8-O9 -6°; C7-B8-O9-H16 179°; C7-B8-O10-H17 180° | 28.78 |